**Enthalpies of isomers, computed (isolated molecules, 298.15 K)**

**C13H12O2 (±0.03 eV)**

isomer: relative enthalpy (eV)
CC(=O)Cc1ccc(-c2ccccc2)o1: 0.955
CC(=O)c1cc2ccc(C3CC3)cc2o1: 1.558
COOc1ccc(-c2ccccc2)cc1: 3.440
c1ccc(Oc2ccc(C3CC3)o2)cc1: 2.459
CC(=O)c1ccc2cc(C3CC3)oc2c1: 1.443
OOc1ccc(Cc2ccccc2)cc1: 3.267
COc1ccc(-c2ccc(O)cc2)cc1: 0.887
CC(=O)c1ccc(-c2ccc(C)cc2)o1: 0.791
C=CCc1ccc(Oc2ccccc2)o1: 2.242
c1ccc(Cc2ccc([C@H]3CO3)o2)cc1: 2.407
CC(=O)c1cccc2ccc(CO)cc12: 0.479
COC(=O)c1cccc2ccc(C)cc12: 0.000

**C7H10O4 (±0.009 eV)**

O=C(O)[C@H]1CC[C@H](C(=O)O)C1: 0.000
O=C(O)[C@H]1CC[C@@H](C(=O)O)C1: 0.011

**C7H12ClNO2 (±0.009 eV)**

O[C@H]1C[C@@H](Cl)N[C@@H]1OC1CC1: 0.013
O[C@H]1C[C@H](Cl)N[C@H]1OC1CC1: 0.000
O[C@H]1C[C@H](Cl)N[C@@H]1OC1CC1: 0.065
O[C@H]1C[C@@H](Cl)N[C@H]1OC1CC1: 0.023